Enthalpies of isomers, calculated (gas phase, 298.15 K):

C6H7N5O2 (±2 kJ/mol):

| isomer | enthalpy above the lowest of these (kJ/mol) |
| --- | --- |
| CC(=O)Nc1ncnc(C(N)=O)n1 | 0.0 |
| CNc1nn(C#N)c(C)c1[N+](=O)[O-] | 504.8 |
| O/N=C\C#CNNc1nc[nH]c1O | 571.7 |

C4H6Cl2O (±1.4 kJ/mol):

| isomer | enthalpy above the lowest of these (kJ/mol) |
| --- | --- |
| CC(=O)CC(Cl)Cl | 0.0 |
| O=C(CCl)CCCl | 7.9 |
| O/C(=C\Cl)CCCl | 32.6 |

C8H17N (±0.8 kJ/mol):

| isomer | enthalpy above the lowest of these (kJ/mol) |
| --- | --- |
| CN[C@H]1CCC[C@@H](C)C1 | 0.0 |
| CN[C@H]1CCC[C@H](C)C1 | 3.1 |

C11H23PSi (±1 kJ/mol):

| isomer | enthalpy above the lowest of these (kJ/mol) |
| --- | --- |
| CP(C)[C@H]1CCC=C[C@@H]1[Si](C)(C)C | 0.0 |
| CP(C)[C@H]1CCC=C[C@H]1[Si](C)(C)C | 2.8 |